Electron affinities of radicals, computed (gas phase, 298.15 K, machine-learned potential, ±3 kJ/mol):

radical,anion,electron affinity (kJ/mol)
C=Cc1cccc(C(=O)[CH]S)c1,C=Cc1cccc(C(=O)[CH-]S)c1,197
C=Cc1cccc(C(=O)[CH]SC)c1,C=Cc1cccc(C(=O)[CH-]SC)c1,200
C=Cc1cccc(C(=O)[CH]OC(C)=O)c1,C=Cc1cccc(C(=O)[CH-]OC(C)=O)c1,212
[CH2]C(=O)OCC(=O)c1cccc(C=C)c1,C=Cc1cccc(C(=O)COC([CH2-])=O)c1,216
[CH2]C(=O)CC(=O)c1cccc(C(C)(C)C)c1,[CH2-]C(=O)CC(=O)c1cccc(C(C)(C)C)c1,232
[CH2]C(=O)c1cccc(C(=O)CC(C)=O)c1,[CH2-]C(=O)c1cccc(C(=O)CC(C)=O)c1,233
[CH2]C(=O)CC(=O)c1cccc(C(F)(F)F)c1,[CH2-]C(=O)CC(=O)c1cccc(C(F)(F)F)c1,245
[CH2]C(=O)CC(=O)c1cccc(C(C)=O)c1,[CH2-]C(=O)CC(=O)c1cccc(C(C)=O)c1,251
[CH2]C(=O)CC(=O)c1cccc(C#N)c1,[CH2-]C(=O)CC(=O)c1cccc(C#N)c1,254
C=Cc1cccc(C(=O)C[S])c1,C=Cc1cccc(C(=O)C[S-])c1,257
CC(=O)[CH]C(=O)c1cccc(C(C)(C)C)c1,CC(=O)[CH-]C(=O)c1cccc(C(C)(C)C)c1,285
CC(=O)[CH]C(=O)c1cccc(C(C)=O)c1,CC(=O)[CH-]C(=O)c1cccc(C(C)=O)c1,309
CC(=O)[CH]C(=O)c1cccc(C(F)(F)F)c1,CC(=O)[CH-]C(=O)c1cccc(C(F)(F)F)c1,312
CC(=O)[CH]C(=O)c1cccc(C#N)c1,CC(=O)[CH-]C(=O)c1cccc(C#N)c1,323